Calculated geometry (isolated molecules, Å, at the energy minimum)

**O=C(/C=C(/O)CO)C[SiH3], C5H10O3Si**

Rotational constants (GHz): 2.927, 0.614, 0.563

19
C5H10O3Si
O -1.97 0.57 -2.98
H 1.55 -1.94 1.79
H 1.35 1.22 -0.11
C 0.61 0.49 -0.39
O -0.05 1.91 -2.10
H -2.42 -0.06 -3.54
H -0.86 -1.07 -2.30
H -1.97 -0.39 -1.13
H -0.67 -0.67 3.37
C -0.20 0.76 -1.43
H -0.72 1.92 -2.80
C 0.51 -0.75 0.37
C -1.29 -0.14 -1.94
H 1.54 -0.24 4.24
C 1.41 -0.88 1.57
Si 0.64 -0.06 3.08
O -0.28 -1.64 0.09
H 0.46 1.38 2.83
H 2.37 -0.41 1.39

**O=C(/C=C(\O)CO)C[SiH3], C5H10O3Si**

Rotational constants (GHz): 2.217, 0.704, 0.578

19
C5H10O3Si
H -2.44 0.61 -0.02
C -0.05 -0.57 0.15
O 0.12 1.00 1.88
H -0.61 -0.93 -0.70
C 1.61 -2.45 -0.16
O 0.96 -2.75 -1.37
H 1.20 -2.08 -2.01
H 1.47 -3.32 0.50
H -2.50 3.28 -1.33
O 1.79 -0.89 1.59
H -0.31 3.55 -0.36
H 2.68 -2.32 -0.28
H -0.68 1.90 -2.07
C 1.06 -1.24 0.54
H -2.17 1.83 1.25
C -1.72 1.31 0.41
C -0.50 0.59 0.89
H 1.34 -0.10 1.98
Si -1.27 2.58 -0.90

**CO/C(C[Si](C)(C)C)=N\Cc1ccc(N)cc1, C13H22N2OSi**

Rotational constants (GHz): 0.627, 0.214, 0.171

39
C13H22N2OSi
C -0.16 -0.53 -3.63
C -2.42 -1.35 1.15
C -3.04 0.70 3.30
H 2.22 -1.51 -0.21
H -0.23 -0.69 3.45
C 2.46 -0.20 3.60
O 2.21 -0.32 2.21
Si -1.88 0.27 1.89
N 0.71 -0.26 0.49
H -1.16 -0.76 -3.96
H 1.04 0.60 -6.45
N 0.48 -0.06 -5.93
C 2.40 0.07 -2.77
H 2.20 0.80 3.96
C 0.17 -0.64 -2.29
H 2.67 0.18 -0.15
C 2.08 0.18 -4.12
H -2.48 -2.13 1.92
H -2.94 1.84 0.32
C 0.93 -0.17 1.74
H -1.72 -1.68 0.39
C 1.45 -0.34 -1.83
H -3.41 -1.26 0.70
C -1.92 1.66 0.65
H -1.31 1.41 -0.22
H -0.58 -0.94 -1.57
H -4.07 0.81 2.94
C -0.18 0.11 2.70
H 3.53 -0.35 3.72
H 2.83 0.51 -4.83
C 0.79 -0.11 -4.57
H 3.40 0.32 -2.44
H -2.76 1.64 3.78
H -1.54 2.59 1.08
H -0.50 0.10 -6.11
C 1.84 -0.50 -0.39
H -3.04 -0.08 4.07
H 1.92 -0.95 4.17
H 0.03 1.02 3.26

**OB(O)[C@@H]1CCc2nn[nH]c2[C@H]1Nc1ccccn1, C11H14BN5O2**

Rotational constants (GHz): 0.647, 0.257, 0.226

33
C11H14BN5O2
C -0.13 0.81 1.96
N -1.75 -1.37 -0.03
C 1.12 -2.01 -2.08
H 1.54 0.23 0.99
C -0.14 -2.01 -1.28
H 1.97 0.28 -4.08
C 0.49 0.91 3.23
H -2.35 -0.86 0.60
H 1.77 1.32 -1.30
C 0.04 0.41 -0.47
N -1.99 -2.65 -0.35
H 2.40 -1.01 -0.67
C -0.60 -0.93 -0.58
H 0.16 1.20 5.31
H 1.67 -2.94 -1.92
H -3.26 1.23 2.73
H 0.89 -1.96 -3.14
N 0.64 0.66 0.84
H -1.02 1.71 -3.89
C -1.68 1.26 4.18
B 0.47 0.89 -2.97
H -2.33 1.43 5.02
O 1.12 0.71 -4.16
H 1.56 0.82 3.31
O -0.75 1.49 -3.00
C -0.30 1.12 4.33
C 1.11 0.49 -1.57
N -1.01 -3.05 -1.12
C 1.95 -0.80 -1.65
C -2.20 1.14 2.91
H -0.71 1.19 -0.62
N -1.45 0.91 1.81
H 2.79 -0.66 -2.33